Isomers of C11H12N2O4, computed (gas phase, 298.15 K, ±3 kJ/mol):

isomer,relative enthalpy (kJ/mol)
C=CC(=O)c1c2c(cn1CO)C[C@@H]([N+](=O)[O-])C2,482.1
O=C(CCCO)/N=C/c1ccc([N+](=O)[O-])cc1,440.5
NCCC(=O)C(=O)Cc1ccc([N+](=O)[O-])cc1,434.0
CC(=O)CC(=N)OCc1ccc([N+](=O)[O-])cc1,432.9
CN(C)C(=O)CC(=O)c1ccc([N+](=O)[O-])cc1,395.0
CC(=O)N/C=C(\O)Cc1ccc([N+](=O)[O-])cc1,379.5
CC(=O)NCC(=O)Cc1ccc([N+](=O)[O-])cc1,357.7
O=C(O)[C@@H]1CN[C@H](C(=O)Oc2ccccn2)C1,97.6
CC(=O)NCC(=O)OC(=O)Cc1ccncc1,78.0
CC(=O)OCC(=O)Nc1cccc(C(N)=O)c1,15.8
CC(=O)OCNC(=O)c1cccc(C(N)=O)c1,1.0
CC(=O)Nc1cccc(C(=O)NCC(=O)O)c1,0.0